## Conformers, calculated (isolated molecules, atoms numbered as in the SMILES, hydrogens last, ±0.4 kJ/mol)

### CC(C)(C)[C@@H]1[C@@H](/N=C\n2ccnc2)CC[C@@]2(C)CCS[C@H]12

conformer	shape	ΔE (kJ/mol)
1	C1-C2-C5-C6 -157°; C5-C6-N7-C8 -143°; N7-C8-N9-C10 151°	0.00
2	C1-C2-C5-C6 -158°; C5-C6-N7-C8 -147°; N7-C8-N9-C10 -23°	0.10

### CC(C)(C)[C@@H]1[C@@H](NN)[C@@H]2C[C@@H](N)[C@@H](N)[C@H]([Si](C)(C)C)C[C@@]21C#N

conformer	shape	ΔE (kJ/mol)
1	C1-C2-C5-C6 171°; C5-C6-N7-N8 173°; C6-N7-N8-H36 153°; C10-C11-N12-H42 -58°; C11-C13-N14-H45 -36°; hydrogen bond N14-H···N12 2.29 Å	0.00
2	C1-C2-C5-C6 170°; C5-C6-N7-N8 173°; C6-N7-N8-H36 153°; C10-C11-N12-H42 46°; C11-C13-N14-H45 -57°	2.58
3	C1-C2-C5-C6 -74°; C5-C6-N7-N8 176°; C6-N7-N8-H36 -30°; C10-C11-N12-H42 70°; C11-C13-N14-H45 93°	4.84
4	C1-C2-C5-C6 46°; C5-C6-N7-N8 177°; C6-N7-N8-H36 -27°; C10-C11-N12-H42 178°; C11-C13-N14-H45 65°	5.30
5	C1-C2-C5-C6 -72°; C5-C6-N7-N8 172°; C6-N7-N8-H36 -87°; C10-C11-N12-H42 -49°; C11-C13-N14-H45 92°	6.53

### CC(C)(C)[C@@H]1[C@@H](NN)[C@@H]2C[C@@H](N)[C@H](N)[C@H]([Si](C)(C)C)C[C@]21C#N

conformer	shape	ΔE (kJ/mol)
1	C1-C2-C5-C6 157°; C5-C6-N7-N8 171°; C6-N7-N8-H36 155°; C10-C11-N12-H42 -62°; C11-C13-N14-H45 -65°	0.00
2	C1-C2-C5-C6 -84°; C5-C6-N7-N8 179°; C6-N7-N8-H36 -85°; C10-C11-N12-H42 -44°; C11-C13-N14-H45 180°	1.09
3	C1-C2-C5-C6 36°; C5-C6-N7-N8 174°; C6-N7-N8-H36 -156°; C10-C11-N12-H42 -157°; C11-C13-N14-H45 178°	3.25
4	C1-C2-C5-C6 33°; C5-C6-N7-N8 -88°; C6-N7-N8-H36 157°; C10-C11-N12-H42 -44°; C11-C13-N14-H45 63°	4.18
5	C1-C2-C5-C6 35°; C5-C6-N7-N8 174°; C6-N7-N8-H36 85°; C10-C11-N12-H42 55°; C11-C13-N14-H45 59°	6.43

### CC(C)(C)[C@@H]1[C@@H](NN)[C@@H]2C[C@H](N)[C@@H](N)[C@@H]([Si](C)(C)C)C[C@@]21C#N

conformer	shape	ΔE (kJ/mol)
1	C1-C2-C5-C6 170°; C5-C6-N7-N8 172°; C6-N7-N8-H36 -86°; C10-C11-N12-H42 51°; C11-C13-N14-H45 176°	0.00
2	C1-C2-C5-C6 175°; C5-C6-N7-N8 -180°; C6-N7-N8-H36 31°; C10-C11-N12-H42 52°; C11-C13-N14-H45 175°	2.19
3	C1-C2-C5-C6 -72°; C5-C6-N7-N8 173°; C6-N7-N8-H36 -85°; C10-C11-N12-H42 -157°; C11-C13-N14-H45 72°; hydrogen bond N12-H···N14 2.20 Å	11.59
4	C1-C2-C5-C6 54°; C5-C6-N7-N8 44°; C6-N7-N8-H36 -34°; C10-C11-N12-H42 168°; C11-C13-N14-H45 -65°	13.64
5	C1-C2-C5-C6 -69°; C5-C6-N7-N8 174°; C6-N7-N8-H36 -155°; C10-C11-N12-H42 -48°; C11-C13-N14-H45 -47°	17.87

### CC(C)(C)[C@@H]1[C@@H](NN)[C@H]2C[C@@H](N)[C@@H](N)[C@@H]([Si](C)(C)C)C[C@]21C#N

conformer	shape	ΔE (kJ/mol)
1	C1-C2-C5-C6 -80°; C5-C6-N7-N8 -179°; C6-N7-N8-H36 -159°; C10-C11-N12-H42 -170°; C11-C13-N14-H45 -45°	0.00
2	C1-C2-C5-C6 163°; C5-C6-N7-N8 33°; C6-N7-N8-H36 151°; C10-C11-N12-H42 -171°; C11-C13-N14-H45 -40°	1.01
3	C1-C2-C5-C6 -81°; C5-C6-N7-N8 -180°; C6-N7-N8-H36 -161°; C10-C11-N12-H42 47°; C11-C13-N14-H45 58°	6.42
4	C1-C2-C5-C6 -80°; C5-C6-N7-N8 51°; C6-N7-N8-H36 -86°; C10-C11-N12-H42 -56°; C11-C13-N14-H45 -36°	7.06
5	C1-C2-C5-C6 -80°; C5-C6-N7-N8 -179°; C6-N7-N8-H36 -159°; C10-C11-N12-H42 72°; C11-C13-N14-H45 -150°	9.64

### CC(C)(C)[C@@H]1[C@@H](C(=O)N[C@H]2CCCCCCO2)CNC[C@H]1NO

conformer	shape	ΔE (kJ/mol)
1	C1-C2-C5-C6 -155°; C5-C6-C7-O8 40°; C6-C7-N9-C10 174°; C7-N9-C10-C11 158°; C20-C21-N22-O23 59°; C2 on C5 equatorial; C7 on C6 equatorial; N22 on C21 equatorial	0.00
2	C1-C2-C5-C6 -42°; C5-C6-C7-O8 42°; C6-C7-N9-C10 175°; C7-N9-C10-C11 162°; C20-C21-N22-O23 -52°	0.29
3	C1-C2-C5-C6 63°; C5-C6-C7-O8 -137°; C6-C7-N9-C10 166°; C7-N9-C10-C11 163°; C20-C21-N22-O23 -72°	10.76
4	C1-C2-C5-C6 53°; C5-C6-C7-O8 120°; C6-C7-N9-C10 164°; C7-N9-C10-C11 166°; C20-C21-N22-O23 -62°	11.13
5	C1-C2-C5-C6 -68°; C5-C6-C7-O8 122°; C6-C7-N9-C10 171°; C7-N9-C10-C11 79°; C20-C21-N22-O23 -62°	25.17